Computed tautomeric equilibria (isolated molecules, 298.15 K, ±0.7 kcal/mol)

tautomer A: tautomer B; ΔH (A to B) (kcal/mol); ΔG (A to B) (kcal/mol)
- C#CCNC(=O)c1cccc(NC(C)=O)c1: C#CCNC(=O)c1cccc(NC(=C)O)c1; 24.4; 25.1
- C#CCNC(=O)c1cccc(NC(C)=O)c1: C#CCNC(=O)c1cccc(N=C(C)O)c1; 10.0; 10.6
- C#CCNC(=O)c1cccc(NC(C)=O)c1: C#CCN=C(O)c1cccc(NC(=C)O)c1; 37.3; 38.5
- C#CCNC(=O)c1cccc(NC(C)=O)c1: C#CCN=C(O)c1cccc(NC(C)=O)c1; 12.8; 13.4
- C=Cc1cccc(NC(=O)CO)c1: C=Cc1cccc(NC(O)C=O)c1; 16.6; 16.8
- C=Cc1cccc(NC(=O)CO)c1: C=Cc1cccc(N=C(O)CO)c1; 10.9; 11.3
- C=Cc1cccc(NC(=O)CO)c1: C=Cc1cccc(NC(O)=CO)c1; 23.3; 23.4